Conformers of O/N=C(/C[SiH3])Cc1ccccc1, computed (isolated molecules, atoms numbered as in the SMILES, hydrogens last, ±0.004 eV)

conformer: shape, energy above the lowest (eV)
1: H13-O1-N2-C3 -178°; N2-C3-C4-Si5 2°; N2-C3-C6-C7 -105°; C3-C6-C7-C8 -117°, 0.000
2: H13-O1-N2-C3 -178°; N2-C3-C4-Si5 -99°; N2-C3-C6-C7 -104°; C3-C6-C7-C8 65°, 0.021
3: H13-O1-N2-C3 177°; N2-C3-C4-Si5 -93°; N2-C3-C6-C7 109°; C3-C6-C7-C8 -56°, 0.022